**Calculated proton affinities of C=CC(CC(C=C)[Si](C)(C)C)OC(C)=O (isolated molecules, 298.15 K, machine-learned potential, ±0.6 kcal/mol)**

{"ion_formed": "C=CC(CC(C=C)[Si](C)(C)C)OC(C)=[OH+]", "atom": "O", "proton_affinity_kcal_per_mol": 206.1}
{"ion_formed": "C=CC(CC(C=C)[Si](C)(C)C)[OH+]C(C)=O", "atom": "O", "proton_affinity_kcal_per_mol": 195.9}